**Conformers (calculated, isolated molecules, atoms numbered as in the SMILES, hydrogens last, ±0.1 kcal/mol)**

**OCC[C@H]1NC[C@H]2CCC[C@@H]2N1**

| conformer | shape | energy above the lowest (kcal/mol) |
| --- | --- | --- |
| 1 | H13-O1-C2-C3 44°; O1-C2-C3-C4 -68°; C2-C3-C4-N5 63°; hydrogen bond O1-H···N5 1.98 Å | 0.00 |
| 2 | H13-O1-C2-C3 41°; O1-C2-C3-C4 -67°; C2-C3-C4-N5 65°; hydrogen bond O1-H···N5 1.99 Å | 1.22 |
| 3 | H13-O1-C2-C3 34°; O1-C2-C3-C4 -65°; C2-C3-C4-N5 -60°; hydrogen bond O1-H···N12 1.93 Å | 1.62 |
| 4 | H13-O1-C2-C3 67°; O1-C2-C3-C4 -44°; C2-C3-C4-N5 -36°; hydrogen bond O1-H···N5 2.17 Å | 3.14 |
| 5 | H13-O1-C2-C3 -172°; O1-C2-C3-C4 66°; C2-C3-C4-N5 67° | 3.87 |

**OCC[C@H]1NC[C@@H]2CCC[C@H]2N1**

| conformer | shape | energy above the lowest (kcal/mol) |
| --- | --- | --- |
| 1 | H13-O1-C2-C3 45°; O1-C2-C3-C4 -67°; C2-C3-C4-N5 64°; C3 on C4 equatorial; C8 on C7 equatorial; C10 on C11 equatorial; hydrogen bond O1-H···N5 1.99 Å | 0.00 |
| 2 | H13-O1-C2-C3 -46°; O1-C2-C3-C4 67°; C2-C3-C4-N5 173°; C3 on C4 equatorial; C8 on C7 equatorial; C10 on C11 equatorial; hydrogen bond O1-H···N12 1.99 Å | 0.41 |
| 3 | H13-O1-C2-C3 40°; O1-C2-C3-C4 -63°; C2-C3-C4-N5 -59°; C3 on C4 equatorial; C8 on C7 equatorial; C10 on C11 equatorial; hydrogen bond O1-H···N12 1.97 Å | 0.73 |
| 4 | H13-O1-C2-C3 51°; O1-C2-C3-C4 -67°; C2-C3-C4-N5 -58°; C3 on C4 equatorial; C8 on C7 equatorial; C10 on C11 equatorial; hydrogen bond O1-H···N12 2.02 Å | 2.26 |
| 5 | H13-O1-C2-C3 59°; O1-C2-C3-C4 65°; C2-C3-C4-N5 168°; C3 on C4 equatorial; C8 on C7 equatorial; C10 on C11 equatorial; hydrogen bond N12-H···O1 2.17 Å | 2.92 |